**Reaction thermochemistry (computed, gas phase, 298.15 K, ±0.6 kcal/mol)**

reaction	ΔH (kcal/mol)
COCCN=C(C)OC + C (methane) → CC (ethane) + COC=NCCOC	7.4
COCCN=C(C)OC + [H][H] (hydrogen) → COCCNC(C)OC	-13.0
C#CCNC(=O)OCN + O (water) → C#CCN (aminomethylacetylene) + NCOC(=O)O	6.2
C#CCNC(=O)OCN + C (methane) → C#CC (propyne) + CNC(=O)OCN	0.0
NC(=O)c1ccccn1 (2-carbamoylpyridine) + ClCl (chlorine) → NC(=O)c1ncccc1Cl + Cl (hydrogen chloride)	-22.4
CC(=O)NC=CB(O)O + O (water) → CC(=O)NCC(O)B(O)O	-2.9
CC(=O)NC=CB(O)O + O (water) → CC(=O)NC(O)CB(O)O	-10.9
O=CCCl + CN (methylamine) → CN=CCCl + O (water)	-6.5
O=CCCl + C (methane) → CC=O (acetaldehyde) + CCl (chloromethane)	0.5
O=CC(CO)CCO → O=CCC(C=O)CO + [H][H] (hydrogen)	18.3
O=CC(CO)CCO + OO (hydrogen peroxide) → O=C(O)C(CO)CCO + O (water)	-87.7